Reaction enthalpies from bond strengths, calculated (gas phase, 298.15 K, bond dissociation enthalpies in kJ/mol, machine-learned potential, ±2 kJ/mol)

Nc1cccc(Cl)c1 + N (ammonia) → Nc1cccc(Cl)c1N + [H][H] (hydrogen): ΔH 44 kJ/mol
  broken: C-H in Nc1cccc(Cl)c1 481, N-H in N (ammonia) 449
  formed: C-N in Nc1cccc(Cl)c1N 451, H-H in [H][H] (hydrogen) 435